Computed geometry of N[C@H](OC/C=N/O)OC(=O)N(N)c1nnno1, C5H9N7O5 (gas phase, Å, at the energy minimum)

Rotational constants (GHz): 0.600, 0.312, 0.266

26
N[C@H](OC/C=N/O)OC(=O)N(N)c1nnno1 C5H9N7O5
N -1.0889 -1.7661 -0.9793
H -1.9547 -1.4537 -2.7061
N -2.9285 -2.9062 1.7292
C 1.0223 1.3015 1.7428
C 1.7409 0.4061 -0.3099
O -0.6551 4.1410 0.2871
H 3.3505 -0.7692 -0.4895
H 2.6537 -0.3115 -1.9329
N -0.4884 2.8241 0.7190
C -1.6434 -1.9910 0.2531
O 2.0888 0.7343 0.9693
O 0.6927 -0.6578 -0.1438
H -1.5522 4.1398 -0.0541
H 1.3819 3.4737 1.2801
H -1.2421 -2.9076 -2.5736
O -2.5734 -2.9250 0.3406
H 1.4235 1.3656 2.7506
N -1.8230 -2.2403 -2.0813
H 1.2336 1.2002 -0.8564
H 0.1518 0.6470 1.7380
O 0.2552 -0.5659 -2.3562
N -1.3793 -1.4046 1.3899
N 2.8807 -0.0295 -0.9913
N -2.2218 -2.0335 2.2697
C 0.6646 2.6584 1.2350
C 0.0105 -0.9299 -1.2299